Calculated geometry (isolated molecules, Å, at the energy minimum)

39
C12H15F2N5O5
H 1.154 -1.579 1.930
N 0.217 -2.853 -1.731
N 1.913 -1.599 -2.273
C 0.243 -2.115 1.675
H -1.644 -0.457 -1.152
C -0.810 -1.140 1.164
H 1.505 3.606 -0.192
O 0.538 3.357 -2.013
H 2.123 2.289 -1.201
N 0.785 -2.217 -2.697
H -0.792 2.738 -0.515
H -0.116 -2.623 2.567
O 3.316 -1.673 0.986
C 1.715 3.301 -1.220
H -2.446 1.872 -2.189
C -0.390 1.066 -1.896
H 2.427 3.986 -1.668
C 3.135 -1.362 -0.163
H -1.621 -1.674 0.663
O 0.847 0.465 0.532
H 3.785 -0.670 -0.713
C 0.569 -3.189 0.670
H -3.422 2.114 2.457
H 0.434 0.757 -2.526
N 0.984 -2.666 -0.638
C -2.848 1.345 2.959
C 2.023 -1.879 -0.994
C -0.442 2.517 -1.519
O -1.268 -0.686 3.495
F 1.548 -3.985 1.117
H -3.494 0.700 3.548
H -1.267 2.255 -3.538
C -1.420 1.984 -2.506
H -2.093 1.784 3.605
O -2.219 0.591 1.911
C -1.436 -0.404 2.340
N -0.841 0.108 -0.936
C -0.187 -0.106 0.222
F -0.503 -3.959 0.437

Structure: COC(=O)[C@H](CC(F)(F)n1nnnc1C=O)C(=O)N[C@H]1C[C@@H]1OC

39
C12H15F2N5O5
C 2.131 1.447 0.339
C -1.068 0.274 -1.311
C 3.127 0.371 0.673
H 2.760 -1.424 2.527
H -2.531 4.012 -1.526
C -1.513 1.625 -1.837
H 1.825 0.043 2.873
F -1.591 -2.395 -2.243
H 2.968 -0.601 0.215
H 3.295 -0.322 3.819
O -2.750 1.948 -1.468
C -0.540 -2.686 1.141
H -1.117 -2.813 3.212
N -0.702 -2.501 -0.185
N 0.503 -2.631 -0.771
H -3.183 3.278 -3.002
O 3.659 0.357 1.950
N 1.084 1.150 -0.587
H -4.193 3.355 -1.529
H -0.536 -0.190 -2.144
H 3.685 1.308 -1.248
H -2.459 -0.418 0.200
C 3.537 1.507 -0.197
C -1.865 -2.084 -0.966
O -0.796 2.337 -2.498
N 1.342 -2.916 0.167
O -2.619 -2.045 2.089
C -3.188 3.241 -1.917
C 2.831 -0.381 2.839
H -3.094 -0.473 -1.449
F -2.895 -2.849 -0.581
H 4.190 2.245 0.242
N 0.723 -2.969 1.369
O -0.220 0.111 0.946
H 1.078 1.589 -1.495
H 1.877 2.120 1.146
C -1.516 -2.508 2.237
C -2.207 -0.620 -0.837
C -0.031 0.508 -0.191

Structure: COC(=O)[C@H](CC(F)(F)n1nnnc1C=O)C(=O)N[C@@H]1C[C@H]1OC

54
C19H30ClNO2Si
C -0.974 0.290 -0.798
H 0.599 -1.666 -1.913
H -3.999 0.650 0.106
Si -2.557 -0.245 -1.704
H -1.216 1.271 -0.376
C 2.593 -1.974 3.806
H 2.789 -3.906 2.809
H -0.453 -1.661 0.016
H 0.419 3.832 -2.271
C 0.173 0.445 -1.757
H -3.780 0.636 -3.658
C 1.399 -2.533 1.771
C 1.908 -0.507 -3.138
C -0.656 -0.650 0.375
C 1.647 1.742 -3.134
H -3.824 -1.096 0.258
H 2.739 -0.152 2.722
H -0.036 -1.356 2.900
C 0.866 -0.668 -2.236
O 1.174 2.054 1.685
C 0.532 -0.179 1.214
H 0.017 3.765 1.910
H 1.983 2.704 -3.505
O -0.828 1.387 2.444
H -1.525 -0.715 1.033
C 2.678 -2.852 2.567
C 0.923 3.318 2.311
C -2.942 0.987 -3.054
H -2.089 1.130 -3.719
H -3.267 -2.279 -2.898
H 2.443 -1.371 -3.512
C -3.948 -0.283 -0.458
H -4.908 -0.426 -0.957
C 0.587 1.700 -2.229
H -1.571 -1.938 -3.234
H 3.561 -2.541 2.005
C 0.872 -1.182 2.320
C -2.330 -1.942 -2.452
H 0.808 3.190 3.384
C -0.053 2.983 -1.780
N 2.309 0.680 -3.596
Cl 1.501 -2.732 5.022
H 1.594 -0.045 4.067
H 0.654 -3.316 1.900
H 1.410 -0.039 0.580
H 1.617 -2.466 0.704
H -2.042 -2.679 -1.701
H -1.117 3.008 -2.014
C 0.192 1.150 1.846
H -3.219 1.959 -2.642
H 0.051 3.117 -0.702
H 1.788 3.932 2.086
C 1.968 -0.695 3.279
H 3.541 -1.832 4.315

Structure: COC(=O)[C@H](C[C@@H](c1ccncc1C)[Si](C)(C)C)[C@H]1CC[C@H](Cl)C1

41
C13H19N5O3S
H 1.254 4.097 -0.096
H 2.259 -2.748 1.802
H 0.091 -2.900 0.873
H 1.985 -4.223 -0.098
H -0.576 -2.906 -0.766
C -0.775 2.449 -0.057
N -3.668 1.958 -0.943
C 1.264 -0.349 1.947
H 1.159 0.567 2.529
O -0.114 2.920 -1.120
C 0.310 -2.690 -0.174
N 2.678 -0.670 1.806
C -2.928 1.301 -0.072
H -1.639 -0.519 -3.285
C 2.352 -1.994 -0.214
O -0.840 3.013 1.001
H -1.085 0.518 1.702
H -1.420 -0.832 0.634
H 1.126 0.756 0.158
N -1.223 0.675 -1.679
H 1.018 4.428 -1.837
C -1.443 1.090 -0.307
H 1.686 -3.481 -1.682
H -0.211 4.936 -0.642
C 0.971 -1.302 -0.357
H 3.140 -1.622 -0.867
H -0.698 1.288 -2.277
N -3.546 0.844 1.056
S -5.160 1.970 -0.330
N -4.806 1.141 1.056
O -2.637 -1.103 -1.613
H 0.713 -1.144 2.477
H 3.126 -0.635 2.711
C 1.657 -3.317 -0.606
H 0.843 -0.998 -1.397
C -0.866 0.102 0.719
H 3.880 -2.293 1.272
C 2.831 -2.000 1.230
C -1.876 -0.378 -2.222
C 0.641 -0.137 0.570
C 0.530 4.186 -0.901

Structure: COC(=O)[C@](C[C@H]1CNC[C@H]2CC[C@H]21)(NC=O)c1nnsn1

41
C13H19N5O3S
C -0.971 2.751 -2.477
N -1.578 -2.091 0.294
C 0.033 -2.357 2.079
H 1.508 -2.962 4.139
H -0.806 0.252 1.335
H 0.696 4.494 -0.659
H 2.063 4.242 -1.772
H -0.097 -2.428 4.674
S 2.702 -3.061 -1.313
O -2.538 -1.374 2.217
H -3.565 -2.319 0.735
H -1.727 -0.443 -1.658
O -0.215 -3.513 2.294
H -0.995 0.910 -3.343
C -1.395 0.554 -1.380
C -2.623 -1.921 1.135
H -2.123 0.942 -0.658
C 1.295 3.748 -1.181
O 0.600 -1.527 2.945
C 1.729 2.612 -0.202
H 2.563 2.046 -0.618
C 0.733 -2.347 -0.259
H -1.643 3.320 -1.830
C 0.410 2.685 -1.869
N 0.303 -2.971 -1.394
H 1.057 2.113 -2.545
H -1.000 3.203 -3.468
C -0.019 0.501 -0.666
H -1.680 -2.680 -0.516
C 0.374 1.953 -0.534
C -0.240 -1.706 0.699
H 1.300 -1.323 4.823
H 0.705 0.005 -1.326
N 1.298 -3.426 -2.093
N -1.483 1.378 -2.590
H 0.925 0.009 1.183
N 2.035 -2.302 -0.055
C -0.033 -0.182 0.700
C 0.843 -2.108 4.234
H -0.382 2.450 0.090
H 1.941 2.873 0.832

Structure: COC(=O)[C@](C[C@H]1CNC[C@H]2CC[C@@H]21)(NC=O)c1nnsn1

36
C11H15N7O2S
N -1.165 2.065 1.856
C -3.817 0.184 -0.583
O 0.490 -1.568 1.977
C -0.117 -1.581 -0.358
H 1.875 -1.182 -1.040
H -0.209 -2.379 -1.093
H 0.360 -0.344 -2.837
C 0.987 -0.597 -0.787
H -0.198 0.255 1.673
H -2.133 2.067 2.159
C 0.643 -4.170 2.155
H 2.598 0.758 -2.621
N -2.394 -1.515 -1.069
C 0.257 -2.202 0.970
N -2.971 0.846 0.216
C 0.587 0.275 -1.968
H -0.098 -3.927 2.911
H -0.316 0.837 -1.728
H -4.784 0.639 -0.745
C -1.801 0.252 0.416
C 1.682 1.277 -2.335
H -1.100 2.767 1.126
N 3.011 3.564 0.550
C 1.978 2.213 -1.205
O 0.309 -3.529 0.914
H 1.258 0.036 0.057
C 1.704 3.613 0.435
C -1.491 -0.949 -0.300
N -0.908 0.830 1.243
H 1.130 4.230 1.109
H 1.363 1.869 -3.194
H 1.623 -3.843 2.492
S 3.551 2.528 -0.611
N 1.072 2.878 -0.527
H 0.642 -5.232 1.940
N -3.618 -0.966 -1.199

Structure: COC(=O)[C@H](CCCc1ncns1)c1nncnc1NN